Computed positions (Å), a relaxed molecule. Atoms in the order of the SMILES, hydrogens last

## C#CCC#C

C1: at (0.285, -2.289, -0.299)
C2: at (-0.044, -1.140, -0.437)
C3: at (-0.455, 0.254, -0.624)
C4: at (0.040, 1.142, 0.432)
C5: at (0.439, 1.883, 1.291)
H6: at (0.579, -3.300, -0.170)
H7: at (-0.093, 0.609, -1.590)
H8: at (-1.544, 0.307, -0.655)
H9: at (0.795, 2.534, 2.051)

Triple bonds: C1#C2, C4#C5